# Effects of one substituent (calculated, isolated molecules, 298.15 K, from a machine-learned potential, ±0.6 kcal/mol)

## Bond dissociation enthalpy

substituent      molecule                            product                                     bond dissociation enthalpy (kcal/mol)
4-nitrophenyl    CC(c1ccccc1)c1ccc([N+](=O)[O-])cc1  CC(c1cc[c]cc1)c1ccc([N+](=O)[O-])cc1 + [H]  113.1
allyl            C=CCC(C)c1ccccc1                    C=CCC(C)c1cc[c]cc1 + [H]                    112.9
chloromethyl     CC(CCl)c1ccccc1                     CC(CCl)c1cc[c]cc1 + [H]                     113.0
dimethylamino    CC(c1ccccc1)N(C)C                   CC(c1cc[c]cc1)N(C)C + [H]                   112.8
propargyl        C#CCC(C)c1ccccc1                    C#CCC(C)c1cc[c]cc1 + [H]                    112.9
methoxycarbonyl  COC(=O)C(C)c1ccccc1                 COC(=O)C(C)c1cc[c]cc1 + [H]                 112.9
hydroxymethyl    CC(CO)c1ccccc1                      CC(CO)c1cc[c]cc1 + [H]                      113.0
cyanomethyl      CC(CC#N)c1ccccc1                    CC(CC#N)c1cc[c]cc1 + [H]                    113.1

substituent      molecule                   product                            bond dissociation enthalpy (kcal/mol)
isopropenyl      C=C(C)CC(N=O)NC(C)=O       [CH2]C(=C)C + CC(=O)N[CH]N=O       47.3
methoxycarbonyl  COC(=O)CC(N=O)NC(C)=O      [CH2]C(=O)OC + CC(=O)N[CH]N=O      56.8
H                CC(=O)NC(C)N=O             CC(=O)N[CH]N=O + [CH3]             60.6
allyl            C=CCCC(N=O)NC(C)=O         [CH2]CC=C + CC(=O)N[CH]N=O         60.1
difluoromethyl   CC(=O)NC(CC(F)F)N=O        CC(=O)N[CH]N=O + [CH2]C(F)F        60.5
4-fluorophenyl   CC(=O)NC(Cc1ccc(F)cc1)N=O  CC(=O)N[CH]N=O + [CH2]c1ccc(F)cc1  49.0
mercapto         CC(=O)NC(CS)N=O            CC(=O)N[CH]N=O + [CH2]S            53.8

## Deprotonation enthalpy

substituent    molecule                    product                        deprotonation enthalpy (kcal/mol)
cyclopropyl    O=C(OCc1ccccc1)C(O)C1CC1    O=C(OCc1ccccc1)C([O-])C1CC1    361.1
cyano          N#CC(O)C(=O)OCc1ccccc1      N#CC([O-])C(=O)OCc1ccccc1      346.0
ethyl          CCC(O)C(=O)OCc1ccccc1       CCC([O-])C(=O)OCc1ccccc1       364.9
acetamido      CC(=O)NC(O)C(=O)OCc1ccccc1  CC(=O)NC([O-])C(=O)OCc1ccccc1  352.1
dimethylamino  CN(C)C(O)C(=O)OCc1ccccc1    CN(C)C([O-])C(=O)OCc1ccccc1    361.7
H              O=C(CO)OCc1ccccc1           O=C(C[O-])OCc1ccccc1           364.5
fluoro         O=C(OCc1ccccc1)C(O)F        O=C(OCc1ccccc1)C([O-])F        347.0
formyl         O=CC(O)C(=O)OCc1ccccc1      O=CC([O-])C(=O)OCc1ccccc1      356.7